## Computed conformers (isolated molecules, atoms numbered as in the SMILES, hydrogens last, from a machine-learned potential, ±0.1 kcal/mol)

### CC(=O)Oc1cccc(C(=O)NCC(F)(F)F)c1

{"conformer": "1", "shape": "C1-C2-O4-C5 180°; C2-O4-C5-C6 -131°; C8-C9-C10-O11 -27°; C9-C10-N12-C13 179°; C10-N12-C13-C14 -113°", "delta_e_kcal_per_mol": 0.00}
{"conformer": "2", "shape": "C1-C2-O4-C5 -179°; C2-O4-C5-C6 -58°; C8-C9-C10-O11 -156°; C9-C10-N12-C13 175°; C10-N12-C13-C14 -101°", "delta_e_kcal_per_mol": 0.74}
{"conformer": "3", "shape": "C1-C2-O4-C5 179°; C2-O4-C5-C6 57°; C8-C9-C10-O11 -157°; C9-C10-N12-C13 -178°; C10-N12-C13-C14 112°", "delta_e_kcal_per_mol": 0.77}
{"conformer": "4", "shape": "C1-C2-O4-C5 -180°; C2-O4-C5-C6 -58°; C8-C9-C10-O11 158°; C9-C10-N12-C13 -175°; C10-N12-C13-C14 102°", "delta_e_kcal_per_mol": 0.79}
{"conformer": "5", "shape": "C1-C2-O4-C5 179°; C2-O4-C5-C6 -128°; C8-C9-C10-O11 22°; C9-C10-N12-C13 176°; C10-N12-C13-C14 -103°", "delta_e_kcal_per_mol": 0.96}

### C=C(C)[C@H]1CC=CCC1

{"conformer": "1", "shape": "C1-C2-C4-C5 111°", "delta_e_kcal_per_mol": 0.00}
{"conformer": "2", "shape": "C1-C2-C4-C5 -114°", "delta_e_kcal_per_mol": 0.09}
{"conformer": "3", "shape": "C1-C2-C4-C5 -13°", "delta_e_kcal_per_mol": 0.72}
{"conformer": "4", "shape": "C1-C2-C4-C5 143°", "delta_e_kcal_per_mol": 2.46}